# Calculated tautomeric equilibria (isolated molecules, 298.15 K, machine-learned potential, ±0.5 kcal/mol)

| tautomer A | tautomer B | ΔH (A to B) (kcal/mol) | ΔG (A to B) (kcal/mol) | B at equilibrium (%) |
| --- | --- | --- | --- | --- |
| OC(O)=CCCC(F)(F)F | O=C(O)CCCC(F)(F)F | -25.6 | -25.0 | >99 |